# Computed conformers (gas phase, atoms numbered as in the SMILES, hydrogens last, ±0.4 kJ/mol)

## CS(=O)(=O)[C@@H]1CS[C@@H](C(=O)B(O)O)[C@H]1CN

| conformer | shape | energy above the lowest (kJ/mol) |
| --- | --- | --- |
| 1 | C1-S2-C5-C6 -51°; S7-C8-C9-O10 24°; C8-C9-B11-O12 13°; C9-B11-O12-H24 174°; C9-B11-O13-H25 2° | 0.0 |
| 2 | C1-S2-C5-C6 -54°; S7-C8-C9-O10 -136°; C8-C9-B11-O12 165°; C9-B11-O12-H24 1°; C9-B11-O13-H25 -13°; hydrogen bond O12-H···O10 2.27 Å | 4.3 |
| 3 | C1-S2-C5-C6 -53°; S7-C8-C9-O10 60°; C8-C9-B11-O12 -50°; C9-B11-O12-H24 -1°; C9-B11-O13-H25 178°; hydrogen bond O12-H···N16 1.82 Å | 7.8 |
| 4 | C1-S2-C5-C6 -57°; S7-C8-C9-O10 71°; C8-C9-B11-O12 9°; C9-B11-O12-H24 178°; C9-B11-O13-H25 -1° | 9.9 |
| 5 | C1-S2-C5-C6 -155°; S7-C8-C9-O10 -118°; C8-C9-B11-O12 178°; C9-B11-O12-H24 1°; C9-B11-O13-H25 -176°; hydrogen bond O12-H···O10 2.15 Å | 14.4 |

## CS(=O)(=O)[C@@H]1CS[C@H](C(=O)B(O)O)[C@@H]1CN

| conformer | shape | energy above the lowest (kJ/mol) |
| --- | --- | --- |
| 1 | C1-S2-C5-C6 176°; S7-C8-C9-O10 8°; C8-C9-B11-O12 174°; C9-B11-O12-H24 0°; C9-B11-O13-H25 -173° | 0.0 |
| 2 | C1-S2-C5-C6 37°; S7-C8-C9-O10 4°; C8-C9-B11-O12 -12°; C9-B11-O12-H24 -174°; C9-B11-O13-H25 0° | 5.2 |

## C=C/C=C\N(C)CP(C)C

| conformer | shape | energy above the lowest (kJ/mol) |
| --- | --- | --- |
| 1 | C1-C2-C3-C4 -179°; C3-C4-N5-C6 1°; C4-N5-C7-P8 89°; N5-C7-P8-C9 -75° | 0.0 |
| 2 | C1-C2-C3-C4 -179°; C3-C4-N5-C6 19°; C4-N5-C7-P8 92°; N5-C7-P8-C9 -54° | 2.3 |
| 3 | C1-C2-C3-C4 -172°; C3-C4-N5-C6 63°; C4-N5-C7-P8 149°; N5-C7-P8-C9 -76° | 5.0 |
| 4 | C1-C2-C3-C4 179°; C3-C4-N5-C6 -162°; C4-N5-C7-P8 103°; N5-C7-P8-C9 -41° | 5.8 |
| 5 | C1-C2-C3-C4 178°; C3-C4-N5-C6 7°; C4-N5-C7-P8 66°; N5-C7-P8-C9 174° | 6.1 |

## CCOc1nc(Cl)cnc1F

| conformer | shape | energy above the lowest (kJ/mol) |
| --- | --- | --- |
| 1 | C1-C2-O3-C4 180°; C2-O3-C4-N5 0° | 0.0 |
| 2 | C1-C2-O3-C4 81°; C2-O3-C4-N5 2° | 1.7 |
| 3 | C1-C2-O3-C4 -179°; C2-O3-C4-N5 179° | 24.8 |
| 4 | C1-C2-O3-C4 -123°; C2-O3-C4-N5 -136° | 27.8 |

## O=C(O)c1ccc(-c2ccc(F)cc2)cc1

| conformer | shape | energy above the lowest (kJ/mol) |
| --- | --- | --- |
| 1 | O1-C2-O3-H17 0°; O1-C2-C4-C5 0°; C6-C7-C8-C9 -38° | 0.0 |
| 2 | O1-C2-O3-H17 -173°; O1-C2-C4-C5 18°; C6-C7-C8-C9 -141° | 25.7 |

## CN(C)CC(=O)OC(=O)Cc1cccs1

| conformer | shape | energy above the lowest (kJ/mol) |
| --- | --- | --- |
| 1 | C1-N2-C4-C5 155°; N2-C4-C5-O6 146°; C4-C5-O7-C8 -29°; C5-O7-C8-O9 -48°; O7-C8-C10-C11 -144° | 0.0 |
| 2 | C1-N2-C4-C5 75°; N2-C4-C5-O6 -143°; C4-C5-O7-C8 33°; C5-O7-C8-O9 38°; O7-C8-C10-C11 171° | 1.2 |
| 3 | C1-N2-C4-C5 -74°; N2-C4-C5-O6 143°; C4-C5-O7-C8 -37°; C5-O7-C8-O9 -33°; O7-C8-C10-C11 65° | 7.5 |
| 4 | C1-N2-C4-C5 -74°; N2-C4-C5-O6 144°; C4-C5-O7-C8 -39°; C5-O7-C8-O9 -32°; O7-C8-C10-C11 55° | 7.9 |
| 5 | C1-N2-C4-C5 72°; N2-C4-C5-O6 -6°; C4-C5-O7-C8 160°; C5-O7-C8-O9 140°; O7-C8-C10-C11 -36° | 8.2 |